Heats of reaction, computed (isolated molecules, 298.15 K, ±3 kJ/mol)

| reaction | type | heat of reaction (kJ/mol) | Gibbs energy of reaction (kJ/mol) | log10 K |
| --- | --- | --- | --- | --- |
| NC(=O)C1CN(C(=O)O)CC(Cl)O1 + Cl = NC(=O)C1CN(C(=O)O)CCO1 + ClCl | reverse of the chlorination of a saturated carbon | 125.7 | 123.2 | -21.6 |
| COC(=O)N1CCOC(C(N)=O)C1 + O = NC(=O)C1CN(C(=O)O)CCO1 + CO | reverse of the esterification with methanol | 17.9 | 13.0 | -2.3 |
| CC1CN(C(=O)O)CCO1 + NC=O = NC(=O)C1CN(C(=O)O)CCO1 + C | reverse of the exchange of groups with methane | -31.5 | -21.7 | 3.8 |
| CNC(=O)N1CCOC(C(N)=O)C1 + O = NC(=O)C1CN(C(=O)O)CCO1 + CN | reverse of the condensation of the acid with methylamine | 15.1 | 10.7 | -1.9 |
| NC(=O)C1(Cl)CN(C2CC2)CCO1 + Cl = NC(=O)C1CN(C2CC2)CCO1 + ClCl | reverse of the chlorination of a saturated carbon | 127.4 | 124.3 | -21.8 |
| CC(C)N1CCOC(C(N)=O)C1 = NC(=O)C1CN(C2CC2)CCO1 + [H][H] | reverse of the opening of the three-membered ring with hydrogen | 147.5 | 114.2 | -20.0 |
| CC1CN(C2CC2)CCO1 + NC=O = NC(=O)C1CN(C2CC2)CCO1 + C | reverse of the exchange of groups with methane | -35.0 | -25.3 | 4.4 |
| N + O=C(O)C1CN(C2CC2)CCO1 = NC(=O)C1CN(C2CC2)CCO1 + O | reverse of the hydrolysis of the C(=O)-N bond | -17.2 | -18.3 | 3.2 |
| NC(=O)C1CN(C=O)CCO1 + [H][H] = NC(=O)C1CN(CO)CCO1 | reverse of the loss of hydrogen from the alcohol | -10.3 | 26.5 | -4.6 |
| CC1CN(CO)CCO1 + NC=O = NC(=O)C1CN(CO)CCO1 + C | reverse of the exchange of groups with methane | -35.1 | -25.4 | 4.4 |
| NC(=O)C1OCCN(CO)C1Cl + Cl = NC(=O)C1CN(CO)CCO1 + ClCl | reverse of the chlorination of a saturated carbon | 145.1 | 140.5 | -24.6 |
| NC(=O)C1CN(CO)CC(Cl)O1 + Cl = NC(=O)C1CN(CO)CCO1 + ClCl | reverse of the chlorination of a saturated carbon | 128.5 | 126.4 | -22.1 |
| CC1CN(Cl)CCO1 + NC=O = NC(=O)C1CN(Cl)CCO1 + C | reverse of the exchange of groups with methane | -31.2 | -21.4 | 3.7 |
| N + O=C(O)C1CN(Cl)CCO1 = NC(=O)C1CN(Cl)CCO1 + O | reverse of the hydrolysis of the C(=O)-N bond | -19.9 | -21.0 | 3.7 |
| NC(=O)C1CN(Cl)C(Cl)CO1 + Cl = NC(=O)C1CN(Cl)CCO1 + ClCl | reverse of the chlorination of a saturated carbon | 128.6 | 125.8 | -22.0 |
| NC(=O)C1(Cl)CN(Cl)CCO1 + Cl = NC(=O)C1CN(Cl)CCO1 + ClCl | reverse of the chlorination of a saturated carbon | 122.3 | 119.2 | -20.9 |
| NC(=O)C1(Cl)CN(F)CCO1 + Cl = NC(=O)C1CN(F)CCO1 + ClCl | reverse of the chlorination of a saturated carbon | 120.6 | 117.5 | -20.6 |
| CC1CN(F)CCO1 + NC=O = NC(=O)C1CN(F)CCO1 + C | reverse of the exchange of groups with methane | -30.4 | -20.7 | 3.6 |
| NC(=O)C1OCCN(F)C1Cl + Cl = NC(=O)C1CN(F)CCO1 + ClCl | reverse of the chlorination of a saturated carbon | 110.9 | 107.3 | -18.8 |
| N + O=C(O)C1CN(F)CCO1 = NC(=O)C1CN(F)CCO1 + O | reverse of the hydrolysis of the C(=O)-N bond | -20.4 | -21.5 | 3.8 |
| NC(=O)C1CN(N)CC(Cl)O1 + Cl = NC(=O)C1CN(N)CCO1 + ClCl | reverse of the chlorination of a saturated carbon | 130.5 | 128.0 | -22.4 |
| CC1CN(N)CCO1 + NC=O = NC(=O)C1CN(N)CCO1 + C | reverse of the exchange of groups with methane | -35.1 | -25.5 | 4.5 |
| N + NN1CCOC(C(=O)O)C1 = NC(=O)C1CN(N)CCO1 + O | reverse of the hydrolysis of the C(=O)-N bond | -18.2 | -19.3 | 3.4 |
| NC(=O)C1OCCN(N)C1Cl + Cl = NC(=O)C1CN(N)CCO1 + ClCl | reverse of the chlorination of a saturated carbon | 143.0 | 139.2 | -24.4 |